Proton affinities, computed (isolated molecules, 298.15 K, ±0.4 kcal/mol)

O=CN1CCC(S)OC1

| ion formed | atom | proton affinity (kcal/mol) |
| --- | --- | --- |
| [OH+]=CN1CCC(S)OC1 | O | 209.9 |
| O=CN1CCC(S)[OH+]C1 | O | 189.9 |

CC(C)C=CN

| ion formed | atom | proton affinity (kcal/mol) |
| --- | --- | --- |
| CC(C)C=C[NH3+] | N | 212.3 |